## Bond dissociation enthalpies (calculated, isolated molecules, 298.15 K, ±1.8 kJ/mol)

### C=CC(C=O)[N+](=O)[O-]

bond,radicals formed,bond dissociation enthalpy (kJ/mol)
C-N,C=C[CH]C=O + O=[N+][O-],152.8
C-C,C=C[CH][N+](=O)[O-] + [CH]=O,263.5
C-H,C=C[C](C=O)[N+](=O)[O-] + [H],333.6
C-H,C=CC([C]=O)[N+](=O)[O-] + [H],379.7
C-C,[CH]=C + O=C[CH][N+](=O)[O-],393.3
C-H,C=[C]C(C=O)[N+](=O)[O-] + [H],462.3
C-H,[CH]=CC(C=O)[N+](=O)[O-] + [H],470.7

### C=CC(N)C=O

bond,radicals formed,bond dissociation enthalpy (kJ/mol)
C-C,C=C[CH]N + [CH]=O,256.7
C-H,C=C[C](N)C=O + [H],271.9
C-N,C=C[CH]C=O + [NH2],278.6
C-C,[CH]=C + N[CH]C=O,314.6
C-H,C=CC(N)[C]=O + [H],372.5
N-H,C=CC([NH])C=O + [H],425.7
C-H,C=[C]C(N)C=O + [H],458.4
C-H,[CH]=CC(N)C=O + [H],466.3

### C=CC(S)C=O

bond,radicals formed,bond dissociation enthalpy (kJ/mol)
C-S,C=C[CH]C=O + [SH],224.8
C-C,C=C[CH]S + [CH]=O,267.7
C-H,C=C[C](S)C=O + [H],314.2
C-C,[CH]=C + O=C[CH]S,335.9
S-H,C=CC([S])C=O + [H],366.7
C-H,C=CC(S)[C]=O + [H],377.6
C-H,C=[C]C(S)C=O + [H],452.2
C-H,[CH]=CC(S)C=O + [H],467.9